**Conformers, computed (isolated molecules, atoms numbered as in the SMILES, hydrogens last, from a machine-learned potential, ±0.004 eV)**

C=CCC(=O)c1cccc(C)c1

conformer: shape | relative energy (eV)
1: C1-C2-C3-C4 128°; C2-C3-C4-O5 4°; C3-C4-C6-C7 -3° | 0.000
2: C1-C2-C3-C4 -128°; C2-C3-C4-O5 -4°; C3-C4-C6-C7 3° | 0.000
3: C1-C2-C3-C4 128°; C2-C3-C4-O5 3°; C3-C4-C6-C7 178° | 0.007
4: C1-C2-C3-C4 126°; C2-C3-C4-O5 95°; C3-C4-C6-C7 5° | 0.011
5: C1-C2-C3-C4 126°; C2-C3-C4-O5 94°; C3-C4-C6-C7 -174° | 0.015

CC(C)c1cc(C(C)(C)C)ccn1

1: C1-C2-C4-C5 119°; C5-C6-C7-C8 180° | 0.000
2: C1-C2-C4-C5 62°; C5-C6-C7-C8 120° | 0.033

COC(=O)C(=S)CC1CCC1

1: C1-O2-C3-O4 2°; O2-C3-C5-S6 37°; C3-C5-C7-C8 70°; C5-C7-C8-C9 67° | 0.000
2: C1-O2-C3-O4 2°; O2-C3-C5-S6 45°; C3-C5-C7-C8 69°; C5-C7-C8-C9 170° | 0.002
3: C1-O2-C3-O4 -1°; O2-C3-C5-S6 -121°; C3-C5-C7-C8 60°; C5-C7-C8-C9 169° | 0.042
4: C1-O2-C3-O4 -1°; O2-C3-C5-S6 -124°; C3-C5-C7-C8 64°; C5-C7-C8-C9 -176° | 0.042
5: C1-O2-C3-O4 2°; O2-C3-C5-S6 103°; C3-C5-C7-C8 -65°; C5-C7-C8-C9 -172° | 0.045

CC(=O)[C@@H](C(C)C)[P@@](C)c1nnn([C@@](C)(CN)C(C)(C)C)n1

1: C1-C2-C4-C5 137°; C2-C4-C5-C6 -61°; C2-C4-P8-C9 -57°; C4-P8-C10-N11 83°; N12-N13-C14-C15 -151° | 0.000
2: C1-C2-C4-C5 157°; C2-C4-C5-C6 -158°; C2-C4-P8-C9 -28°; C4-P8-C10-N11 53°; N12-N13-C14-C15 25° | 0.033
3: C1-C2-C4-C5 141°; C2-C4-C5-C6 -60°; C2-C4-P8-C9 -45°; C4-P8-C10-N11 66°; N12-N13-C14-C15 -156° | 0.042
4: C1-C2-C4-C5 124°; C2-C4-C5-C6 -62°; C2-C4-P8-C9 50°; C4-P8-C10-N11 -44°; N12-N13-C14-C15 38° | 0.076
5: C1-C2-C4-C5 124°; C2-C4-C5-C6 176°; C2-C4-P8-C9 43°; C4-P8-C10-N11 177°; N12-N13-C14-C15 -150° | 0.113

CC(=O)[C@@H](C(C)C)[P@@](C)c1nnn([C@](C)(CN)C(C)(C)C)n1

1: C1-C2-C4-C5 131°; C2-C4-C5-C6 176°; C2-C4-P8-C9 -63°; C4-P8-C10-N11 78°; N12-N13-C14-C15 148° | 0.000
2: C1-C2-C4-C5 124°; C2-C4-C5-C6 -60°; C2-C4-P8-C9 39°; C4-P8-C10-N11 -169°; N12-N13-C14-C15 158° | 0.117
3: C1-C2-C4-C5 81°; C2-C4-C5-C6 37°; C2-C4-P8-C9 59°; C4-P8-C10-N11 7°; N12-N13-C14-C15 142° | 0.123
4: C1-C2-C4-C5 157°; C2-C4-C5-C6 -158°; C2-C4-P8-C9 -30°; C4-P8-C10-N11 55°; N12-N13-C14-C15 -44°; hydrogen bond N17-H···N22 2.27 Å | 0.135
5: C1-C2-C4-C5 170°; C2-C4-C5-C6 65°; C2-C4-P8-C9 -164°; C4-P8-C10-N11 -117°; N12-N13-C14-C15 158° | 0.136

CC(=O)[C@@H](C(C)C)[P@](C)c1nnn([C@](C)(CN)C(C)(C)C)n1

1: C1-C2-C4-C5 123°; C2-C4-C5-C6 179°; C2-C4-P8-C9 130°; C4-P8-C10-N11 68°; N12-N13-C14-C15 -23° | 0.000
2: C1-C2-C4-C5 138°; C2-C4-C5-C6 179°; C2-C4-P8-C9 -91°; C4-P8-C10-N11 -53°; N12-N13-C14-C15 -27° | 0.026
3: C1-C2-C4-C5 104°; C2-C4-C5-C6 57°; C2-C4-P8-C9 152°; C4-P8-C10-N11 41°; N12-N13-C14-C15 158° | 0.075
4: C1-C2-C4-C5 110°; C2-C4-C5-C6 179°; C2-C4-P8-C9 143°; C4-P8-C10-N11 176°; N12-N13-C14-C15 -25° | 0.107
5: C1-C2-C4-C5 107°; C2-C4-C5-C6 64°; C2-C4-P8-C9 164°; C4-P8-C10-N11 24°; N12-N13-C14-C15 -19° | 0.116